Computed conformers (gas phase, atoms numbered as in the SMILES, hydrogens last, from a machine-learned potential, ±0.004 eV)

O[C@@H]([C@@H]1CS[C@@H]2CCS[C@H]2C1)[C@@H]1CCCCCCN1

| conformer | shape | ΔE (eV) |
| --- | --- | --- |
| 1 | H20-O1-C2-C3 158°; O1-C2-C3-C4 -67°; O1-C2-C12-C13 66°; C2 on C3 axial; C7 on C6 equatorial; S9 on C10 equatorial | 0.000 |
| 2 | H20-O1-C2-C3 -80°; O1-C2-C3-C4 -56°; O1-C2-C12-C13 72°; hydrogen bond O1-H···N19 2.14 Å | 0.010 |
| 3 | H20-O1-C2-C3 176°; O1-C2-C3-C4 -57°; O1-C2-C12-C13 -70°; C2 on C3 axial; C7 on C6 equatorial; S9 on C10 equatorial | 0.055 |
| 4 | H20-O1-C2-C3 -176°; O1-C2-C3-C4 59°; O1-C2-C12-C13 174°; hydrogen bond O1-H···N19 2.16 Å | 0.073 |
| 5 | H20-O1-C2-C3 175°; O1-C2-C3-C4 -52°; O1-C2-C12-C13 137°; C2 on C3 axial; C7 on C6 equatorial; S9 on C10 equatorial | 0.080 |

O[C@@H]([C@@H]1CS[C@@H]2CCS[C@H]2C1)[C@H]1CCCCCCN1

| conformer | shape | ΔE (eV) |
| --- | --- | --- |
| 1 | H20-O1-C2-C3 85°; O1-C2-C3-C4 -56°; O1-C2-C12-C13 30°; C2 on C3 axial; C7 on C6 equatorial; S9 on C10 equatorial | 0.000 |
| 2 | H20-O1-C2-C3 164°; O1-C2-C3-C4 54°; O1-C2-C12-C13 60° | 0.003 |
| 3 | H20-O1-C2-C3 64°; O1-C2-C3-C4 53°; O1-C2-C12-C13 59° | 0.018 |
| 4 | H20-O1-C2-C3 -89°; O1-C2-C3-C4 -37°; O1-C2-C12-C13 176°; hydrogen bond O1-H···N19 2.03 Å | 0.028 |
| 5 | H20-O1-C2-C3 -84°; O1-C2-C3-C4 -49°; O1-C2-C12-C13 168°; hydrogen bond O1-H···N19 2.14 Å | 0.061 |

O[C@@H]([C@@H]1CS[C@H]2CCS[C@H]2C1)[C@@H]1CCCCCCN1

| conformer | shape | ΔE (eV) |
| --- | --- | --- |
| 1 | H20-O1-C2-C3 61°; O1-C2-C3-C4 64°; O1-C2-C12-C13 -179° | 0.000 |
| 2 | H20-O1-C2-C3 -39°; O1-C2-C3-C4 71°; O1-C2-C12-C13 -177°; hydrogen bond N19-H···O1 2.22 Å | 0.008 |
| 3 | H20-O1-C2-C3 -89°; O1-C2-C3-C4 -56°; O1-C2-C12-C13 64° | 0.031 |
| 4 | H20-O1-C2-C3 -66°; O1-C2-C3-C4 -57°; O1-C2-C12-C13 71° | 0.047 |
| 5 | H20-O1-C2-C3 -133°; O1-C2-C3-C4 -173°; O1-C2-C12-C13 147°; hydrogen bond O1-H···N19 1.84 Å | 0.064 |

O=C(O)CCC[C@@H](Cl)[N+](=O)[O-]

| conformer | shape | ΔE (eV) |
| --- | --- | --- |
| 1 | O1-C2-O3-H12 1°; O1-C2-C4-C5 7°; C2-C4-C5-C6 70°; C4-C5-C6-C7 -177°; C5-C6-C7-Cl8 -178° | 0.000 |
| 2 | O1-C2-O3-H12 0°; O1-C2-C4-C5 -9°; C2-C4-C5-C6 -69°; C4-C5-C6-C7 179°; C5-C6-C7-Cl8 65° | 0.027 |
| 3 | O1-C2-O3-H12 0°; O1-C2-C4-C5 -5°; C2-C4-C5-C6 178°; C4-C5-C6-C7 178°; C5-C6-C7-Cl8 179° | 0.048 |
| 4 | O1-C2-O3-H12 -1°; O1-C2-C4-C5 -8°; C2-C4-C5-C6 -69°; C4-C5-C6-C7 -174°; C5-C6-C7-Cl8 179° | 0.050 |
| 5 | O1-C2-O3-H12 1°; O1-C2-C4-C5 10°; C2-C4-C5-C6 70°; C4-C5-C6-C7 176°; C5-C6-C7-Cl8 67° | 0.054 |